Reaction enthalpies from bond strengths (calculated, gas phase, 298.15 K, bond dissociation enthalpies in kcal/mol, ±0.6 kcal/mol)

N#CCC=CC(=O)OCOC(F)(F)F + N → N#CN + CC=CC(=O)OCOC(F)(F)F; broken C-C in N#CCC=CC(=O)OCOC(F)(F)F 102.5, N-H in N 107.2; formed C-N in N#CN 116.9, C-H in CC=CC(=O)OCOC(F)(F)F 84.8; ΔH 209.7 - 201.7 = 8.0 kcal/mol